Conformers of C=C[C@@H](S/C=C/C1CCC1)C(=O)OC (computed, isolated molecules, atoms numbered as in the SMILES, hydrogens last, ±0.1 kcal/mol):

{"conformer": "1", "shape": "C1-C2-C3-S4 111°; C2-C3-S4-C5 56°; C3-S4-C5-C6 -134°; C5-C6-C7-C8 129°; C2-C3-C11-O12 -41°", "energy_above_the_lowest_kcal_per_mol": 0.00}
{"conformer": "2", "shape": "C1-C2-C3-S4 105°; C2-C3-S4-C5 171°; C3-S4-C5-C6 -124°; C5-C6-C7-C8 129°; C2-C3-C11-O12 -39°", "energy_above_the_lowest_kcal_per_mol": 0.61}
{"conformer": "3", "shape": "C1-C2-C3-S4 107°; C2-C3-S4-C5 66°; C3-S4-C5-C6 135°; C5-C6-C7-C8 14°; C2-C3-C11-O12 -35°", "energy_above_the_lowest_kcal_per_mol": 0.79}
{"conformer": "4", "shape": "C1-C2-C3-S4 111°; C2-C3-S4-C5 55°; C3-S4-C5-C6 -136°; C5-C6-C7-C8 128°; C2-C3-C11-O12 -40°", "energy_above_the_lowest_kcal_per_mol": 1.01}
{"conformer": "5", "shape": "C1-C2-C3-S4 114°; C2-C3-S4-C5 -78°; C3-S4-C5-C6 137°; C5-C6-C7-C8 -123°; C2-C3-C11-O12 120°", "energy_above_the_lowest_kcal_per_mol": 1.34}